**Enthalpies of isomers (computed, isolated molecules, 298.15 K)**

C7H14N2O (±0.8 kJ/mol):

isomer	enthalpy above the lowest of these (kJ/mol)
CN1CCC[C@H](/C=N\O)C1	0.0
CN1CCC[C@H](/C=N/O)C1	0.6

C6H9F2NOS (±0.9 kJ/mol):

isomer	enthalpy above the lowest of these (kJ/mol)
C=C[C@H]1NCS[C@]1(O)C(F)F	0.0
C=C[C@H]1NCS[C@@]1(O)C(F)F	3.2

C8H15NO (±1.9 kJ/mol):

isomer	enthalpy above the lowest of these (kJ/mol)
COC[C@H]1C=CCC[C@@H]1N	0.0
CN(C)CC(=O)CC1CC1	57.3
CC[C@]12CC[C@H]1C[C@H]2NO	204.9

C6H11NO2 (±1.7 kJ/mol):

isomer	enthalpy above the lowest of these (kJ/mol)
CCC(O)(O)CCC#N	0.0
C=CC[C@](N)(O)C(C)=O	53.9
C=C(C)C[C@](N)(O)C=O	71.6
C=C(C)[C@](N)(O)CC=O	74.7
C=CC[C@](N)(O)CC=O	77.3
C=CCC[C@](N)(O)C=O	88.1
C#CC[C@](N)(O)CCO	171.4
CC#C[C@](N)(O)CCO	175.3
C#C[C@](N)(O)CCCO	193.5
C#CC[C@](N)(O)COC	217.1
CC#C[C@](N)(O)COC	222.0
C#CC(O)(O)CN(C)C	230.0

C10H9ClO (±0.9 kJ/mol):

isomer	enthalpy above the lowest of these (kJ/mol)
O=CC/C=C/c1ccc(Cl)cc1	0.0
O=CC/C=C\c1ccc(Cl)cc1	6.7

C18H19N3S (±4 kJ/mol):

isomer	enthalpy above the lowest of these (kJ/mol)
CN(c1ccc2cnccc2c1)[C@H]1CCc2csnc2CC1	0.0
C(=N/c1cc2c(c3ncncc13)CCC2)/[C@H]1C[C@@H]2SCC[C@H]12	48.7
C=Cn1cccc1S[C@H]1CC[C@H](C#Cc2ccccn2)CN1	237.7

C12H12BrF6N3O2 (±1.4 kJ/mol):

isomer	enthalpy above the lowest of these (kJ/mol)
FC(F)(F)O[C@H]1C[C@H](Br)[C@@H](C(F)(F)F)c2c1n[nH]c2OCN1CC1	0.0
FC(F)(F)O[C@H]1C[C@@H](Br)[C@H](C(F)(F)F)c2c1n[nH]c2OCN1CC1	5.2
FC(F)(F)O[C@H]1C[C@H](Br)[C@H](C(F)(F)F)c2c1n[nH]c2OCN1CC1	9.0
FC(F)(F)O[C@H]1C[C@@H](Br)[C@@H](C(F)(F)F)c2c1n[nH]c2OCN1CC1	16.5

C4H8BClO3 (±1.7 kJ/mol):

isomer	enthalpy above the lowest of these (kJ/mol)
O=C(CCCl)CB(O)O	0.0
OB(O)CO/C=C/CCl	114.4
OB(O)C[C@H](Cl)[C@H]1CO1	119.1